# Tautomers, computed (isolated molecules, 298.15 K, from a machine-learned potential, ±0.3 kcal/mol)

| tautomer A | tautomer B | ΔH (A to B) (kcal/mol) | ΔG (A to B) (kcal/mol) |
| --- | --- | --- | --- |
| OC1=CC(CCl)CO1 | O=C1CC(CCl)CO1 | -22.3 | -22.0 |
| OC1=CC(CF)CO1 | O=C1CC(CF)CO1 | -22.6 | -22.3 |
| OCC1C=C(O)OC1 | O=C1CC(CO)CO1 | -22.6 | -22.6 |
| OC1=CC(F)CO1 | O=C1CC(F)CO1 | -20.1 | -20.0 |
| OC1=CC(O)CO1 | O=C1CC(O)CO1 | -20.5 | -20.3 |
| OC1=CC(S)CO1 | O=C1CC(S)CO1 | -21.9 | -21.6 |
| OC1=CCCO1 | O=C1CCCO1 | -24.5 | -24.1 |
| OB(O)C1=C(O)OCC1 | O=C1OCCC1B(O)O | -17.6 | -17.3 |